Conformers of CP(C)[C@@H]1CCCC[C@@H]1/N=N/c1cccnc1 (calculated, isolated molecules, atoms numbered as in the SMILES, hydrogens last, from a machine-learned potential, ±0.004 eV):

{"conformer": "1", "shape": "C1-P2-C4-C5 -176°; C8-C9-N10-N11 113°; N10-N11-C12-C13 -17°; P2 on C4 equatorial; N10 on C9 axial", "energy_above_the_lowest_ev": 0.000}
{"conformer": "2", "shape": "C1-P2-C4-C5 -75°; C8-C9-N10-N11 112°; N10-N11-C12-C13 152°; P2 on C4 equatorial; N10 on C9 axial", "energy_above_the_lowest_ev": 0.027}
{"conformer": "3", "shape": "C1-P2-C4-C5 -64°; C8-C9-N10-N11 113°; N10-N11-C12-C13 1°; P2 on C4 equatorial; N10 on C9 axial", "energy_above_the_lowest_ev": 0.040}
{"conformer": "4", "shape": "C1-P2-C4-C5 -148°; C8-C9-N10-N11 119°; N10-N11-C12-C13 -169°; P2 on C4 axial; N10 on C9 equatorial", "energy_above_the_lowest_ev": 0.055}
{"conformer": "5", "shape": "C1-P2-C4-C5 166°; C8-C9-N10-N11 108°; N10-N11-C12-C13 -3°; P2 on C4 equatorial; N10 on C9 axial", "energy_above_the_lowest_ev": 0.058}